**Calculated bond lengths and angles of C#CC[C@H](O)[C@@H](O)Cc1ccc(OC)cc1 (gas phase, atoms numbered as in the SMILES, hydrogens last)**

| bond | length (Å) |
| --- | --- |
| C1#C2 | 1.206 |
| C2-C3 | 1.461 |
| C3-C4 | 1.529 |
| C4-O5 | 1.422 |
| C4-C6 | 1.522 |
| C6-O7 | 1.416 |
| C6-C8 | 1.531 |
| C8-C9 | 1.503 |
| C9:C10 | 1.389 |
| C10:C11 | 1.396 |
| C11:C12 | 1.391 |
| C12-O13 | 1.361 |
| O13-C14 | 1.414 |
| C12:C15 | 1.396 |
| C15:C16 | 1.384 |
| C16:C9 | 1.399 |
| C1-H17 | 1.062 |
| C3-H18 | 1.091 |
| C3-H19 | 1.090 |
| C4-H20 | 1.094 |
| O5-H21 | 0.962 |
| C6-H22 | 1.092 |
| O7-H23 | 0.963 |
| C8-H24 | 1.091 |
| C8-H25 | 1.090 |
| C10-H26 | 1.083 |
| C11-H27 | 1.079 |
| C14-H28 | 1.085 |
| C14-H29 | 1.091 |
| C14-H30 | 1.091 |
| C15-H31 | 1.081 |
| C16-H32 | 1.083 |

| angle | value (degrees) |
| --- | --- |
| C1-C2-C3 | 176.0 |
| C2-C3-C4 | 110.8 |
| C3-C4-O5 | 111.1 |
| C3-C4-C6 | 111.3 |
| O5-C4-C6 | 106.0 |
| C4-C6-O7 | 110.2 |
| C4-C6-C8 | 112.3 |
| O7-C6-C8 | 110.6 |
| C6-C8-C9 | 113.1 |
| C8-C9-C10 | 121.3 |
| C8-C9-C16 | 120.8 |
| C10-C9-C16 | 117.8 |
| C9-C10-C11 | 121.7 |
| C10-C11-C12 | 119.4 |